Bonds broken and formed (calculated, isolated molecules, 298.15 K, bond dissociation enthalpies in kcal/mol, machine-learned potential, ±0.5 kcal/mol)

CP(C)C(CCC(=O)O)C(=O)O + Cl -> CP(C)C(Cl)(CCC(=O)O)C(=O)O + [H][H]
Broken: C-H in CP(C)C(CCC(=O)O)C(=O)O 89.4, Cl-H in Cl 103.0
Formed: C-Cl in CP(C)C(Cl)(CCC(=O)O)C(=O)O 69.8, H-H in [H][H] 104.1
ΔH = 192.4 - 173.9 = 18.5 kcal/mol

NCC=CF + Cl -> FC=CCl + CN
Broken: C-C in NCC=CF 96.8, Cl-H in Cl 103.0
Formed: C-Cl in FC=CCl 95.6, C-H in CN 92.7
ΔH = 199.8 - 188.3 = 11.5 kcal/mol